A relaxed molecule: calculated positions (Å); atoms in the order of the SMILES, hydrogens last

atom x y z
C1 2.389 -2.105 -4.029
O2 2.472 -2.435 -2.656
C3 1.749 -1.676 -1.795
C4 0.946 -0.603 -2.173
C5 0.246 0.106 -1.199
C6 0.330 -0.230 0.149
C7 -0.416 0.531 1.170
C8 0.136 0.779 2.432
C9 -0.562 1.497 3.396
C10 -1.831 1.992 3.124
C11 -2.365 1.742 1.870
N12 -3.708 2.254 1.561
O13 -4.293 2.873 2.438
O14 -4.159 2.032 0.447
C15 -1.693 1.023 0.897
C16 1.145 -1.312 0.506
C17 1.844 -2.027 -0.447
H18 3.025 -2.815 -4.547
H19 1.366 -2.198 -4.396
H20 2.749 -1.092 -4.213
H21 0.861 -0.305 -3.206
H22 -0.358 0.950 -1.504
H23 1.134 0.425 2.651
H24 -0.113 1.680 4.360
H25 -2.398 2.554 3.848
H26 -2.175 0.839 -0.051
H27 1.210 -1.613 1.544
H28 2.463 -2.869 -0.174

Bonds of each atom but hydrogen, with their lengths:
C1: O2 1.415, H18 1.085, H19 1.091, H20 1.091
O2: C1 1.415, C3 1.357
C3: O2 1.357, C4 1.392, C17 1.396
C4: C3 1.392, C5 1.393, H21 1.078
C5: C4 1.393, C6 1.392, H22 1.082
C6: C5 1.392, C7 1.476, C16 1.401
C7: C6 1.476, C8 1.400, C15 1.395
C8: C7 1.400, C9 1.390, H23 1.081
C9: C8 1.390, C10 1.389, H24 1.079
C10: C9 1.389, C11 1.386, H25 1.078
C11: C10 1.386, N12 1.470, C15 1.384
N12: C11 1.470, O13 1.223, O14 1.222
O13: N12 1.223
O14: N12 1.222
C15: C7 1.395, C11 1.384, H26 1.079
C16: C6 1.401, C17 1.381, H27 1.083
C17: C3 1.396, C16 1.381, H28 1.080

Double bond: N12=O13
Aromatic bonds: C3:C4, C3:C17, C4:C5, C5:C6, C6:C16, C7:C8, C7:C15, C8:C9, C9:C10, C10:C11, C11:C15, C16:C17

SMILES: COc1ccc(-c2cccc([N+](=O)[O-])c2)cc1